Computed conformers (isolated molecules, atoms numbered as in the SMILES, hydrogens last, ±0.1 kcal/mol):

C#CC[C@@H]1CC[C@@H](C2CC2)C1=O

conformer: shape | ΔE (kcal/mol)
- 1: C2-C3-C4-C5 55°; C6-C7-C8-C9 -156° | 0.00
- 2: C2-C3-C4-C5 -64°; C6-C7-C8-C9 -86° | 0.06
- 3: C2-C3-C4-C5 -64°; C6-C7-C8-C9 86° | 0.24
- 4: C2-C3-C4-C5 -64°; C6-C7-C8-C9 -33° | 0.32
- 5: C2-C3-C4-C5 55°; C6-C7-C8-C9 -32° | 0.37

C#CC[C@@H]1CC[C@H](C2CC2)C1=O

- 1: C2-C3-C4-C5 54°; C6-C7-C8-C9 160° | 0.00
- 2: C2-C3-C4-C5 -64°; C6-C7-C8-C9 163° | 0.28
- 3: C2-C3-C4-C5 -64°; C6-C7-C8-C9 -162° | 0.40
- 4: C2-C3-C4-C5 -64°; C6-C7-C8-C9 -23° | 0.49
- 5: C2-C3-C4-C5 49°; C6-C7-C8-C9 -160° | 0.56

C#CC[C@@H]1CC[C@@H]([C@@H]2CO2)C1=O

- 1: C2-C3-C4-C5 -64°; C6-C7-C8-C9 143° | 0.00
- 2: C2-C3-C4-C5 53°; C6-C7-C8-C9 142° | 0.14
- 3: C2-C3-C4-C5 -66°; C6-C7-C8-C9 150° | 0.92
- 4: C2-C3-C4-C5 55°; C6-C7-C8-C9 30° | 1.22
- 5: C2-C3-C4-C5 -63°; C6-C7-C8-C9 33° | 1.32

C#CC[C@@H]1CC[C@H]([C@@H]2CO2)C1=O

- 1: C2-C3-C4-C5 -65°; C6-C7-C8-C9 42° | 0.00
- 2: C2-C3-C4-C5 55°; C6-C7-C8-C9 152° | 0.42
- 3: C2-C3-C4-C5 -64°; C6-C7-C8-C9 153° | 0.81
- 4: C2-C3-C4-C5 -66°; C6-C7-C8-C9 149° | 0.98
- 5: C2-C3-C4-C5 -165°; C6-C7-C8-C9 42° | 2.09

C#CC[C@@H]1CC[C@H]([C@H]2CO2)C1=O

- 1: C2-C3-C4-C5 -65°; C6-C7-C8-C9 -151° | 0.00
- 2: C2-C3-C4-C5 55°; C6-C7-C8-C9 -20° | 1.21
- 3: C2-C3-C4-C5 -62°; C6-C7-C8-C9 -140° | 1.21
- 4: C2-C3-C4-C5 -64°; C6-C7-C8-C9 -19° | 1.42
- 5: C2-C3-C4-C5 52°; C6-C7-C8-C9 -38° | 2.39

C#CC[C@@H]1CC[C@H](CC#C)C1=O

- 1: C2-C3-C4-C5 55°; C6-C7-C8-C9 66° | 0.00
- 2: C2-C3-C4-C5 -64°; C6-C7-C8-C9 -53° | 0.30
- 3: C2-C3-C4-C5 -64°; C6-C7-C8-C9 66° | 0.40
- 4: C2-C3-C4-C5 47°; C6-C7-C8-C9 -53° | 1.30
- 5: C2-C3-C4-C5 -179°; C6-C7-C8-C9 -55° | 2.15